Isomers, computed (gas phase, 298.15 K):

**C12H15NO2 (±1 kJ/mol)**

isomer	relative enthalpy (kJ/mol)
CN(C)/C=C\c1cccc(CC(=O)O)c1	18.2
CN(C)/C=C/c1cccc(CC(=O)O)c1	0.0

**C6H14N2O3S (±0.9 kJ/mol)**

isomer	relative enthalpy (kJ/mol)
COCCNC(=O)[C@H](N)[S@@](C)=O	6.3
COCCNC(=O)[C@H](N)[S@](C)=O	0.0

**C15H18 (±3 kJ/mol)**

isomer	relative enthalpy (kJ/mol)
C1=C(Cc2ccccc2)[C@H](C2CC2)CC1	176.3
C=CC[C@H]1CCC=C1Cc1ccccc1	153.1
Cc1cccc2ccc(C(C)(C)C)cc12	0.0

**C4H8BrCl (±1.2 kJ/mol)**

isomer	relative enthalpy (kJ/mol)
C[C@H](CCl)CBr	0.8
CC[C@H](Br)CCl	0.0

**C12H11F3 (±1 kJ/mol)**

isomer	relative enthalpy (kJ/mol)
C=C(C)/C=C\c1cccc(C(F)(F)F)c1	24.6
C=C(C)/C=C/c1cccc(C(F)(F)F)c1	0.0

**C14H21NS (±1.1 kJ/mol)**

isomer	relative enthalpy (kJ/mol)
CS[C@H]1CC[C@@H](Cc2ccccc2)CNC1	3.5
CS[C@H]1CC[C@H](Cc2ccccc2)CNC1	0.0